Conformers (calculated, gas phase, atoms numbered as in the SMILES, hydrogens last, ±0.004 eV):

C#CN1CN[C@@H]2NC[C@@H]3CCOCC[C@H]3C[C@H]21

{"conformer": "1", "shape": "differs in other angles", "delta_e_ev": 0.000}
{"conformer": "2", "shape": "differs in other angles", "delta_e_ev": 0.009}
{"conformer": "3", "shape": "differs in other angles", "delta_e_ev": 0.054}
{"conformer": "4", "shape": "differs in other angles", "delta_e_ev": 0.099}
{"conformer": "5", "shape": "differs in other angles", "delta_e_ev": 0.166}

C#CN1CN[C@@H]2NC[C@H]3CCOCC[C@@H]3C[C@@H]21

{"conformer": "1", "shape": "differs in other angles", "delta_e_ev": 0.000}
{"conformer": "2", "shape": "differs in other angles", "delta_e_ev": 0.026}
{"conformer": "3", "shape": "differs in other angles", "delta_e_ev": 0.042}
{"conformer": "4", "shape": "differs in other angles", "delta_e_ev": 0.062}
{"conformer": "5", "shape": "differs in other angles", "delta_e_ev": 0.108}